Calculated conformers (isolated molecules, atoms numbered as in the SMILES, hydrogens last, ±0.4 kJ/mol)

C[C@H]1[C@H](Cl)[C@](N)(C=O)[C@@H]1Cl:

conformer: shape | energy above the lowest (kJ/mol)
1: C3-C5-N6-H16 168°; C3-C5-C7-O8 132° | 0.00
2: C3-C5-N6-H16 46°; C3-C5-C7-O8 -38° | 13.00
3: C3-C5-N6-H16 -72°; C3-C5-C7-O8 -46° | 13.38

C[C@H]1[C@H](Cl)[C@@](N)(C=O)[C@@H]1Cl:

1: C3-C5-N6-H16 -109°; C3-C5-C7-O8 47° | 0.00
2: C3-C5-N6-H16 -6°; C3-C5-C7-O8 50° | 0.08
3: C3-C5-N6-H16 75°; C3-C5-C7-O8 -132° | 4.16

C[C@@H]1[C@H](Cl)[C@](N)(C=O)[C@H]1Cl:

1: C3-C5-N6-H16 142°; C3-C5-C7-O8 116° | 0.00
2: C3-C5-N6-H16 174°; C3-C5-C7-O8 -102° | 2.36
3: C3-C5-N6-H16 157°; C3-C5-C7-O8 -104° | 5.28

C[C@H]1[C@H](Cl)C[C@]2(F)NC[C@@H](N)CC[C@]12CCO:

1: C9-C10-N11-H29 172°; C13-C14-C15-C16 66°; C14-C15-C16-O17 -177°; C15-C16-O17-H39 -175° | 0.00
2: C9-C10-N11-H29 68°; C13-C14-C15-C16 160°; C14-C15-C16-O17 -74°; C15-C16-O17-H39 89° | 1.71
3: C9-C10-N11-H29 -169°; C13-C14-C15-C16 50°; C14-C15-C16-O17 67°; C15-C16-O17-H39 60°; hydrogen bond N8-H···O17 1.95 Å | 6.09
4: C9-C10-N11-H29 -55°; C13-C14-C15-C16 67°; C14-C15-C16-O17 -170°; C15-C16-O17-H39 -176° | 7.57
5: C9-C10-N11-H29 -58°; C13-C14-C15-C16 -50°; C14-C15-C16-O17 -166°; C15-C16-O17-H39 -61° | 13.26

C[C@H]1[C@H](Cl)C[C@]2(F)NC[C@@H](N)CC[C@@]12CCO:

1: C9-C10-N11-H29 -167°; C13-C14-C15-C16 -174°; C14-C15-C16-O17 82°; C15-C16-O17-H39 -35°; hydrogen bond O17-H···N8 1.96 Å | 0.00
2: C9-C10-N11-H29 -172°; C13-C14-C15-C16 54°; C14-C15-C16-O17 168°; C15-C16-O17-H39 61° | 5.92
3: C9-C10-N11-H29 -65°; C13-C14-C15-C16 -175°; C14-C15-C16-O17 81°; C15-C16-O17-H39 -22°; hydrogen bond O17-H···N8 1.91 Å | 9.72
4: C9-C10-N11-H29 70°; C13-C14-C15-C16 -177°; C14-C15-C16-O17 -171°; C15-C16-O17-H39 -178° | 9.90
5: C9-C10-N11-H29 -65°; C13-C14-C15-C16 -63°; C14-C15-C16-O17 -79°; C15-C16-O17-H39 59°; hydrogen bond O17-H···N8 1.86 Å | 12.80

C[C@H]1[C@H](Cl)C[C@@]2(F)NC[C@H](N)CC[C@@]12CCO:

1: C9-C10-N11-H29 68°; C13-C14-C15-C16 67°; C14-C15-C16-O17 -65°; C15-C16-O17-H39 -170° | 0.00
2: C9-C10-N11-H29 68°; C13-C14-C15-C16 172°; C14-C15-C16-O17 107°; C15-C16-O17-H39 -66° | 2.33
3: C9-C10-N11-H29 65°; C13-C14-C15-C16 -76°; C14-C15-C16-O17 66°; C15-C16-O17-H39 -76°; hydrogen bond O17-H···N11 2.03 Å | 11.12
4: C9-C10-N11-H29 59°; C13-C14-C15-C16 -84°; C14-C15-C16-O17 47°; C15-C16-O17-H39 -74°; hydrogen bond N11-H···O17 2.23 Å; hydrogen bond O17-H···N8 1.90 Å | 11.98
5: C9-C10-N11-H29 169°; C13-C14-C15-C16 -84°; C14-C15-C16-O17 47°; C15-C16-O17-H39 -76°; hydrogen bond N11-H···O17 2.26 Å; hydrogen bond O17-H···N8 1.92 Å | 12.36